Effects of one substituent, computed (isolated molecules, 298.15 K, ±0.02 eV)

Deprotonation enthalpy:

| substituent | molecule | product | deprotonation enthalpy (eV) |
| --- | --- | --- | --- |
| aminomethyl | NCCOC(=O)C(O)CN | NCCOC(=O)C([O-])CN | 15.733 |
| nitro | NCC(O)C(=O)OC[N+](=O)[O-] | NCC([O-])C(=O)OC[N+](=O)[O-] | 15.498 |
| carboxy | NCC(O)C(=O)OCC(=O)O | NCC([O-])C(=O)OCC(=O)O | 15.473 |
| mercapto | NCC(O)C(=O)OCS | NCC([O-])C(=O)OCS | 15.764 |
| methylthio | CSCOC(=O)C(O)CN | CSCOC(=O)C([O-])CN | 15.487 |
| hydroxy | NCC(O)C(=O)OCO | NCC([O-])C(=O)OCO | 15.678 |
| methyl | CCOC(=O)C(O)CN | CCOC(=O)C([O-])CN | 15.875 |
| fluoro | NCC(O)C(=O)OCF | NCC([O-])C(=O)OCF | 15.639 |
| cyano | N#CCOC(=O)C(O)CN | N#CCOC(=O)C([O-])CN | 15.493 |
| acetamido | CC(=O)NCOC(=O)C(O)CN | CC(=O)NCOC(=O)C([O-])CN | 15.516 |
| acetyl | CC(=O)COC(=O)C(O)CN | CC(=O)COC(=O)C([O-])CN | 15.676 |
| methylsulfonyl | CS(=O)(=O)COC(=O)C(O)CN | CS(=O)(=O)COC(=O)C([O-])CN | 15.422 |

Proton affinity:

| substituent | molecule | product | proton affinity (eV) |
| --- | --- | --- | --- |
| H | NCC(=O)NCOc1ccccc1 | [NH3+]CC(=O)NCOc1ccccc1 | 9.480 |
| cyanomethyl | N#CCC(N)C(=O)NCOc1ccccc1 | N#CCC([NH3+])C(=O)NCOc1ccccc1 | 9.122 |
| trimethylsilyl | C[Si](C)(C)C(N)C(=O)NCOc1ccccc1 | C[Si](C)(C)C([NH3+])C(=O)NCOc1ccccc1 | 9.839 |
| methoxycarbonyl | COC(=O)C(N)C(=O)NCOc1ccccc1 | COC(=O)C([NH3+])C(=O)NCOc1ccccc1 | 9.762 |
| carbamoyl | NC(=O)C(N)C(=O)NCOc1ccccc1 | NC(=O)C([NH3+])C(=O)NCOc1ccccc1 | 9.487 |
| cyclopropyl | NC(C(=O)NCOc1ccccc1)C1CC1 | [NH3+]C(C(=O)NCOc1ccccc1)C1CC1 | 9.780 |
| 2-thienyl | NC(C(=O)NCOc1ccccc1)c1cccs1 | [NH3+]C(C(=O)NCOc1ccccc1)c1cccs1 | 9.741 |
| 2-hydroxyethyl | NC(CCO)C(=O)NCOc1ccccc1 | [NH3+]C(CCO)C(=O)NCOc1ccccc1 | 9.957 |